Conformers of CCc1ccc(Br)c(N)c1C(=O)O, calculated (isolated molecules, atoms numbered as in the SMILES, hydrogens last, ±0.1 kcal/mol):

conformer	shape	energy above the lowest (kcal/mol)
1	C1-C2-C3-C4 84°; C6-C8-N9-H21 14°; C8-C10-C11-O12 27°; C10-C11-O13-H23 179°; hydrogen bond N9-H···O12 1.91 Å	0.00
2	C1-C2-C3-C4 11°; C6-C8-N9-H21 -13°; C8-C10-C11-O12 -25°; C10-C11-O13-H23 -179°; hydrogen bond N9-H···O12 1.90 Å	0.94
3	C1-C2-C3-C4 85°; C6-C8-N9-H21 155°; C8-C10-C11-O12 -141°; C10-C11-O13-H23 -179°	1.23
4	C1-C2-C3-C4 -106°; C6-C8-N9-H21 16°; C8-C10-C11-O12 -138°; C10-C11-O13-H23 -179°	1.56